Deprotonation enthalpies (computed, gas phase, 298.15 K, from a machine-learned potential, ±2 kJ/mol)

COCC(=O)C=CCC(C)=O:

ion formed: atom; deprotonation enthalpy (kJ/mol)
- COCC(=O)C=C[CH-]C(C)=O: C; 1398
- CO[CH-]C(=O)C=CCC(C)=O: C; 1484
- [CH2-]C(=O)CC=CC(=O)COC: C; 1496

COCC(=O)C=CCC(F)(F)F:

- CO[CH-]C(=O)C=CCC(F)(F)F: C; 1468